## Bond dissociation enthalpy by substituent, calculated (isolated molecules, 298.15 K, ±0.019 eV)

substituent: molecule | product | bond dissociation enthalpy (eV)
- vinyl: C=CCOC(=O)OCN | C=C[CH]OC(=O)OCN + [H] | 3.612
- 4-aminophenyl: NCOC(=O)OCc1ccc(N)cc1 | NCOC(=O)O[CH]c1ccc(N)cc1 + [H] | 3.829
- H: COC(=O)OCN | [CH2]OC(=O)OCN + [H] | 4.258
- allyl: C=CCCOC(=O)OCN | C=CC[CH]OC(=O)OCN + [H] | 4.275
- methylsulfonyl: CS(=O)(=O)COC(=O)OCN | CS(=O)(=O)[CH]OC(=O)OCN + [H] | 4.307
- propargyl: C#CCCOC(=O)OCN | C#CC[CH]OC(=O)OCN + [H] | 4.316
- fluoro: NCOC(=O)OCF | NCOC(=O)O[CH]F + [H] | 4.429

- 2-thienyl: O=C(O)C(C(=O)O)c1cccs1 | [O]C(=O)C(C(=O)O)c1cccs1 + [H] | 4.760
- 4-methylphenyl: Cc1ccc(C(C(=O)O)C(=O)O)cc1 | Cc1ccc(C(C([O])=O)C(=O)O)cc1 + [H] | 4.772
- 4-pyridyl: O=C(O)C(C(=O)O)c1ccncc1 | [O]C(=O)C(C(=O)O)c1ccncc1 + [H] | 4.802
- propargyl: C#CCC(C(=O)O)C(=O)O | C#CCC(C([O])=O)C(=O)O + [H] | 4.804
- 4-cyanophenyl: N#Cc1ccc(C(C(=O)O)C(=O)O)cc1 | N#Cc1ccc(C(C([O])=O)C(=O)O)cc1 + [H] | 4.811
- benzyl: O=C(O)C(Cc1ccccc1)C(=O)O | [O]C(=O)C(Cc1ccccc1)C(=O)O + [H] | 4.814
- trimethylsilyl: C[Si](C)(C)C(C(=O)O)C(=O)O | C[Si](C)(C)C(C([O])=O)C(=O)O + [H] | 4.867
- silyl: O=C(O)C([SiH3])C(=O)O | [O]C(=O)C([SiH3])C(=O)O + [H] | 4.872

- acetamido: CC(=O)NCC(C)OO | [CH2]C(CNC(C)=O)OO + [H] | 4.450
- H: CC(C)OO | [CH2]C(C)OO + [H] | 4.453
- ethyl: CCCC(C)OO | [CH2]C(CCC)OO + [H] | 4.454
- mercapto: CC(CS)OO | [CH2]C(CS)OO + [H] | 4.454
- tert-butyl: CC(CC(C)(C)C)OO | [CH2]C(CC(C)(C)C)OO + [H] | 4.460
- formyl: CC(CC=O)OO | [CH2]C(CC=O)OO + [H] | 4.467
- nitro: CC(C[N+](=O)[O-])OO | [CH2]C(C[N+](=O)[O-])OO + [H] | 4.491
- methylsulfonyl: CC(CS(C)(=O)=O)OO | [CH2]C(CS(C)(=O)=O)OO + [H] | 4.493